## Geometry, calculated (gas phase, Å, at the energy minimum)

28
C7H15N3O2S
H 0.204 -0.469 2.965
C 0.008 -2.275 1.809
H 1.642 -3.031 0.860
H -1.631 1.962 -0.643
C 0.667 0.040 0.288
C -0.656 -0.039 1.048
C -0.740 1.999 -0.017
S -0.031 0.634 -2.318
H -1.319 2.072 -3.418
H -1.403 -0.480 0.379
H -0.770 -2.752 1.194
N -0.362 2.050 -3.097
H 1.420 0.400 0.997
C -0.513 -0.914 2.270
H 0.299 2.211 -3.844
N -1.045 1.352 1.266
H -1.467 -1.029 2.785
C 1.113 -1.343 -0.153
O -1.255 -0.103 -2.237
O 1.135 0.069 -2.924
H 2.068 -1.314 -0.675
H 1.306 1.796 -0.860
N 1.265 -2.120 1.079
C 0.414 1.194 -0.695
H -0.436 1.739 1.980
H -0.473 3.043 0.125
H 0.369 -1.775 -0.835
H 0.191 -2.918 2.669
SMILES: NS(=O)(=O)[C@H]1CN[C@@H]2CCNC[C@H]21

28
C7H15N3O2S
C 1.235 0.995 0.552
H 0.457 3.675 -1.258
N -0.309 -1.852 2.862
H 1.295 2.201 -1.775
C 0.079 -1.686 -1.165
C -0.787 1.925 -1.300
H -0.698 0.403 1.269
H -1.540 2.434 -0.696
H 0.127 -2.610 3.368
N 0.002 -0.381 -1.823
H -1.103 -1.469 3.354
O -0.303 -3.687 1.178
N 0.947 2.402 0.316
C -0.768 0.457 -0.901
C 0.552 2.606 -1.075
H 1.312 -1.523 0.647
H -1.801 0.096 -0.805
H 1.766 2.955 0.526
C -0.048 0.180 0.424
H 1.974 0.604 -0.161
H -1.088 2.014 -2.346
H 0.900 -2.282 -1.556
H -0.454 -0.455 -2.722
H 1.636 0.871 1.559
O -2.097 -1.959 1.138
S -0.732 -2.333 1.344
C 0.293 -1.317 0.319
H -0.846 -2.264 -1.271
SMILES: NS(=O)(=O)[C@H]1CN[C@@H]2CCNC[C@@H]21